Calculated positions (Å) and forces (meV/Å, ±9), a distorted molecule. Atoms in the order of the SMILES, hydrogens last

**C/C(=C\B(O)O)[C@@H]1CO1**

Energy above the relaxed shape: 201 meV

atom,x (Å),y (Å),z (Å),Fx (meV/Å),Fy (meV/Å),Fz (meV/Å)
C1,-0.441,1.682,0.468,-216,-998,435
C2,-0.441,0.189,0.326,958,-1398,-1690
C3,0.129,-0.526,-0.700,-244,252,694
B4,0.954,0.005,-1.913,-91,-624,-622
O5,1.168,1.324,-2.167,-351,585,814
O6,1.421,-0.950,-2.796,-818,-482,1449
C7,-1.128,-0.553,1.400,-1093,-205,785
C8,-0.418,-1.387,2.403,698,448,-1254
O9,-1.217,-1.984,1.372,503,368,-114
H10,0.119,2.134,-0.328,209,322,-85
H11,-0.027,1.881,1.458,3,481,-116
H12,-1.479,2.006,0.444,-32,297,71
H13,0.009,-1.629,-0.676,28,809,165
H14,1.645,1.557,-2.951,262,-69,-413
H15,1.912,-0.618,-3.517,695,487,-1034
H16,-2.088,-0.108,1.700,437,-61,85
H17,0.685,-1.455,2.221,-1108,-170,494
H18,-0.832,-1.489,3.388,160,-42,337